## Calculated conformers (gas phase, atoms numbered as in the SMILES, hydrogens last, machine-learned potential, ±0.4 kJ/mol)

### CCNc1cc(OCC)nc(C(F)(F)F)n1

conformer: shape | energy above the lowest (kJ/mol)
1: C1-C2-N3-C4 78°; C2-N3-C4-C5 -174°; C5-C6-O7-C8 -180°; C6-O7-C8-C9 -179°; N10-C11-C12-F13 154° | 0.0
2: C1-C2-N3-C4 77°; C2-N3-C4-C5 -174°; C5-C6-O7-C8 179°; C6-O7-C8-C9 -82°; N10-C11-C12-F13 73° | 0.6
3: C1-C2-N3-C4 76°; C2-N3-C4-C5 -172°; C5-C6-O7-C8 -179°; C6-O7-C8-C9 81°; N10-C11-C12-F13 89° | 0.7
4: C1-C2-N3-C4 176°; C2-N3-C4-C5 173°; C5-C6-O7-C8 180°; C6-O7-C8-C9 179°; N10-C11-C12-F13 -37° | 1.7
5: C1-C2-N3-C4 -178°; C2-N3-C4-C5 -173°; C5-C6-O7-C8 -179°; C6-O7-C8-C9 81°; N10-C11-C12-F13 81° | 2.3

### C=CCS(=O)(=O)NCC

1: C1-C2-C3-S4 114°; C2-C3-S4-O5 -176°; C3-S4-N7-C8 -65°; S4-N7-C8-C9 -165° | 0.0
2: C1-C2-C3-S4 113°; C2-C3-S4-O5 -176°; C3-S4-N7-C8 101°; S4-N7-C8-C9 -171° | 1.9
3: C1-C2-C3-S4 -105°; C2-C3-S4-O5 -167°; C3-S4-N7-C8 106°; S4-N7-C8-C9 82° | 4.0
4: C1-C2-C3-S4 117°; C2-C3-S4-O5 179°; C3-S4-N7-C8 -96°; S4-N7-C8-C9 177° | 4.4
5: C1-C2-C3-S4 105°; C2-C3-S4-O5 -63°; C3-S4-N7-C8 -105°; S4-N7-C8-C9 171° | 5.6

### N#CC/C=C\C(=O)OCC#N

1: C2-C3-C4-C5 -143°; C4-C5-C6-O7 -5°; C5-C6-O8-C9 179°; C6-O8-C9-C10 -77° | 0.0
2: C2-C3-C4-C5 -180°; C4-C5-C6-O7 -1°; C5-C6-O8-C9 180°; C6-O8-C9-C10 179° | 0.5
3: C2-C3-C4-C5 163°; C4-C5-C6-O7 5°; C5-C6-O8-C9 -180°; C6-O8-C9-C10 180° | 0.7
4: C2-C3-C4-C5 136°; C4-C5-C6-O7 8°; C5-C6-O8-C9 180°; C6-O8-C9-C10 180° | 1.1

### CC(C)(C)CCC[SiH3]

1: C1-C2-C5-C6 -61°; C2-C5-C6-C7 180°; C5-C6-C7-Si8 180° | 0.0
2: C1-C2-C5-C6 -62°; C2-C5-C6-C7 -178°; C5-C6-C7-Si8 -70° | 3.0
3: C1-C2-C5-C6 54°; C2-C5-C6-C7 -95°; C5-C6-C7-Si8 180° | 8.6
4: C1-C2-C5-C6 55°; C2-C5-C6-C7 -96°; C5-C6-C7-Si8 -72° | 11.5
5: C1-C2-C5-C6 -43°; C2-C5-C6-C7 -68°; C5-C6-C7-Si8 -61° | 12.7

### c1cc(O[C@@H]2CCC[C@@H]3CCC[C@H]4CCS[C@]342)cnn1

1: C2-C3-O4-C5 1°; C3-O4-C5-C6 -83° | 0.0
2: C2-C3-O4-C5 179°; C3-O4-C5-C6 -81° | 2.0
3: C2-C3-O4-C5 -7°; C3-O4-C5-C6 -120° | 4.6
4: C2-C3-O4-C5 -7°; C3-O4-C5-C6 -116° | 4.7

### Nc1ccc(/C=C\C(=O)O)cc1

1: H13-N1-C2-C3 -158°; C4-C5-C6-C7 -178°; C6-C7-C8-O9 -3°; C7-C8-O10-H19 -180° | 0.0
2: H13-N1-C2-C3 26°; C4-C5-C6-C7 -147°; C6-C7-C8-O9 -162°; C7-C8-O10-H19 177° | 8.8
3: H13-N1-C2-C3 -25°; C4-C5-C6-C7 138°; C6-C7-C8-O9 158°; C7-C8-O10-H19 5° | 15.5
4: H13-N1-C2-C3 -157°; C4-C5-C6-C7 -3°; C6-C7-C8-O9 14°; C7-C8-O10-H19 3° | 21.4